Computed bonds broken and formed (gas phase, 298.15 K, bond dissociation enthalpies in kcal/mol, ±0.5 kcal/mol):

CC(C)(C)CN=CCBr + hydrogen peroxide (OO) → tert-butanol (CC(C)(C)O) + OCN=CCBr; broken C-C in CC(C)(C)CN=CCBr 75.6, O-O in hydrogen peroxide (OO) 50.1; formed C-O in tert-butanol (CC(C)(C)O) 96.1, C-O in OCN=CCBr 83.8; ΔH 125.7 - 179.9 = -54.2 kcal/mol

CC(C)(C)CN=CCC(N)=O + water (O) → NC(=O)CC=NCO + isobutane (CC(C)C); broken C-C in CC(C)(C)CN=CCC(N)=O 76.8, O-H in water (O) 118.6; formed C-O in NC(=O)CC=NCO 84.6, C-H in isobutane (CC(C)C) 96.8; ΔH 195.4 - 181.4 = 14.0 kcal/mol

CC(C)CC=NCBr + hydrogen chloride (Cl) → CC(C)CCl + C=NCBr; broken C-C in CC(C)CC=NCBr 92.6, Cl-H in hydrogen chloride (Cl) 103.0; formed C-Cl in CC(C)CCl 85.5, C-H in C=NCBr 98.3; ΔH 195.6 - 183.8 = 11.8 kcal/mol